Distorted molecules: calculated positions (Å), displacements from the relaxed shape (Å), forces (eV/Å, ±0.009) and work on the way back, half of force times distance (eV); atoms in the order of the SMILES, hydrogens last

FC(F)(F)/C=C\C=C\S

14
positions, displacements, forces, work
F 2.779 0.489 -1.175 -0.141 0.235 0.223 8.163 0.999 -11.285 1.716
C 2.304 0.269 -0.123 0.062 0.142 0.125 -12.317 -2.565 -2.321 0.709
F 3.065 -0.169 0.673 -0.089 -0.043 -0.031 5.401 -1.532 7.019 0.316
F 1.663 1.411 -0.006 -0.052 0.087 -0.032 -1.646 2.856 4.466 -0.096
C 1.203 -0.846 -0.488 -0.049 0.135 -0.148 10.877 -3.925 0.148 0.542
C 0.048 -0.996 -0.156 0.125 -0.076 0.011 -13.722 0.212 1.633 0.857
C -0.988 0.284 0.058 -0.069 0.070 -0.096 9.194 -2.705 -0.824 0.372
C -2.198 0.101 0.100 0.049 0.046 -0.174 -9.396 -4.716 1.808 0.496
S -3.403 1.133 0.848 0.020 -0.145 0.191 0.892 2.589 -0.786 0.254
H 1.708 -2.047 -0.611 -0.008 -0.120 -0.035 -0.656 3.776 0.035 0.225
H -0.639 -2.026 -0.190 -0.033 -0.166 0.094 2.144 2.709 -0.081 0.264
H -0.541 1.215 0.193 -0.068 0.029 -0.107 0.651 1.299 0.241 0.016
H -2.720 -1.051 0.103 -0.023 -0.131 -0.025 1.672 3.129 -0.364 0.220
H -2.659 2.400 0.709 -0.100 0.106 -0.061 -1.259 -2.126 0.310 0.059

Sum of the work: 5.951 eV. Energy above the relaxed shape: 6.054 eV

O=C(Cc1ccc(F)cc1)OCB(O)O

25
positions, displacements, forces, work
O -0.645 1.345 1.340 0.032 -0.010 -0.020 -4.144 3.423 1.966 0.103
C 0.207 0.701 0.934 0.003 0.048 0.000 4.272 -4.502 -1.870 0.102
C 0.366 -0.813 1.224 0.011 0.008 -0.002 0.004 0.712 -1.366 -0.004
C -0.357 -1.619 0.160 0.001 0.001 -0.002 0.218 0.851 0.823 0.000
C 0.314 -2.103 -0.927 -0.020 0.002 0.019 1.668 -0.440 -1.007 0.027
C -0.341 -2.848 -1.918 -0.017 -0.040 0.030 1.833 0.676 -0.284 0.033
C -1.675 -3.026 -1.774 0.011 -0.014 0.047 -0.801 -0.707 -1.632 0.038
F -2.330 -3.684 -2.777 0.001 0.009 0.006 0.146 0.216 0.632 -0.003
C -2.393 -2.513 -0.734 0.014 0.029 0.005 -1.577 -0.429 0.148 0.017
C -1.722 -1.805 0.242 0.009 0.037 -0.011 0.036 -0.842 -0.917 0.010
O 1.176 1.133 0.081 0.016 0.047 -0.014 -0.371 -0.315 0.667 0.015
C 0.959 2.500 -0.317 -0.021 0.047 0.036 0.445 -1.189 -2.217 0.073
B 1.295 3.505 0.769 -0.008 -0.007 -0.010 0.207 2.509 1.380 0.017
O 2.043 3.181 1.882 0.012 -0.022 -0.004 -0.811 1.423 -0.715 0.019
O 0.888 4.841 0.589 0.000 0.054 0.010 -1.131 -5.083 -4.092 0.158
H -0.081 -0.999 2.160 0.004 0.009 -0.043 -0.442 -0.137 1.143 0.026
H 1.404 -1.103 1.245 -0.007 -0.022 -0.003 0.348 0.053 0.023 0.002
H 1.410 -1.903 -1.016 0.012 0.025 0.014 -1.081 -0.254 0.005 0.010
H 0.209 -3.159 -2.816 0.011 0.033 -0.005 -0.464 -0.071 0.541 0.005
H -3.484 -2.727 -0.727 -0.015 -0.002 -0.045 0.958 0.384 0.231 0.013
H -2.266 -1.476 1.058 0.012 -0.017 -0.045 -0.840 0.810 1.487 0.045
H 1.669 2.566 -1.173 -0.004 0.011 0.015 -0.516 0.423 0.490 -0.007
H -0.048 2.582 -0.721 -0.016 0.003 0.010 0.001 0.233 0.042 -0.001
H 2.293 2.277 1.878 0.010 -0.002 -0.037 0.333 -1.158 0.031 -0.002
H 1.149 5.326 1.271 -0.009 -0.046 -0.019 1.709 3.415 4.490 0.129

Sum of the work: 0.824 eV. Energy above the relaxed shape: 0.797 eV